Calculated reaction thermochemistry (gas phase, 298.15 K, ±0.6 kcal/mol):

reaction: type; reaction enthalpy (kcal/mol); ΔG (kcal/mol)
C#CN1CCOC(C)C1 + [H][H] (hydrogen) ⇌ C=CN1CCOC(C)C1: hydrogenation of the C#C bond to C=C; -47.0; -37.7
C#CN1CCOC(C)C1 + ClCl (chlorine) ⇌ C#CN1CCOC(C)C1Cl + Cl (hydrogen chloride): chlorination of a saturated carbon; -31.6; -30.8
C#CN1CCOC(C)C1 + ClCl (chlorine) ⇌ C#CN1CC(C)OC(Cl)C1 + Cl (hydrogen chloride): chlorination of a saturated carbon; -32.0; -31.4